## Electron affinities of radicals, computed (isolated molecules, 298.15 K, from a machine-learned potential, ±0.6 kcal/mol)

radical: anion | electron affinity (kcal/mol)
COc1cccc(CC[N]C(C)=O)c1: COc1cccc(CC[N-]C(C)=O)c1 | 67.1
[CH2]C(=O)NCCc1cccc(OC)c1: [CH2-]C(=O)NCCc1cccc(OC)c1 | 42.4
[CH2]C(=O)OCCc1cccc(OC)c1: [CH2-]C(=O)OCCc1cccc(OC)c1 | 46.1
COc1cccc(CC[S])c1: COc1cccc(CC[S-])c1 | 52.5